Computed bond lengths and angles (gas phase, atoms numbered as in the SMILES, hydrogens last)

**CCc1cnc(Cc2ccccc2)cn1**

| bond | length (Å) |
| --- | --- |
| C1-C2 | 1.526 |
| C2-C3 | 1.499 |
| C3:C4 | 1.393 |
| C4:N5 | 1.333 |
| N5:C6 | 1.334 |
| C6-C7 | 1.504 |
| C7-C8 | 1.511 |
| C8:C9 | 1.393 |
| C9:C10 | 1.392 |
| C10:C11 | 1.389 |
| C11:C12 | 1.392 |
| C12:C13 | 1.389 |
| C6:C14 | 1.395 |
| C14:N15 | 1.329 |
| N15:C3 | 1.338 |
| C13:C8 | 1.396 |
| C1-H16 | 1.090 |
| C1-H17 | 1.088 |
| C1-H18 | 1.089 |
| C2-H19 | 1.090 |
| C2-H20 | 1.090 |
| C4-H21 | 1.083 |
| C7-H22 | 1.090 |
| C7-H23 | 1.090 |
| C9-H24 | 1.083 |
| C10-H25 | 1.081 |
| C11-H26 | 1.081 |
| C12-H27 | 1.081 |
| C13-H28 | 1.082 |
| C14-H29 | 1.083 |

| angle | value (degrees) |
| --- | --- |
| C1-C2-C3 | 111.6 |
| C2-C3-C4 | 122.3 |
| C2-C3-N15 | 117.4 |
| C4-C3-N15 | 120.3 |
| C3-C4-N5 | 123.0 |
| C4-N5-C6 | 116.5 |
| N5-C6-C7 | 117.9 |
| N5-C6-C14 | 120.5 |
| C7-C6-C14 | 121.5 |
| C6-C7-C8 | 111.6 |
| C7-C8-C9 | 120.8 |
| C7-C8-C13 | 120.2 |
| C9-C8-C13 | 118.9 |
| C8-C9-C10 | 120.7 |

**O=C(Nc1nnn[nH]1)n1ncnn1**

| bond | length (Å) |
| --- | --- |
| O1=C2 | 1.200 |
| C2-N3 | 1.355 |
| N3-C4 | 1.379 |
| C4:N5 | 1.308 |
| N5:N6 | 1.364 |
| N6:N7 | 1.285 |
| N7:N8 | 1.351 |
| C2-N9 | 1.432 |
| N9:N10 | 1.327 |
| N10:C11 | 1.317 |
| C11:N12 | 1.362 |
| N12:N13 | 1.294 |
| N8:C4 | 1.336 |
| N13:N9 | 1.338 |
| N3-H14 | 1.010 |
| N8-H15 | 1.007 |
| C11-H16 | 1.074 |

| angle | value (degrees) |
| --- | --- |
| O1-C2-N3 | 126.7 |
| O1-C2-N9 | 121.8 |
| N3-C2-N9 | 111.5 |
| C2-N3-C4 | 122.0 |
| N3-C4-N5 | 124.3 |
| N3-C4-N8 | 125.8 |
| N5-C4-N8 | 109.9 |
| C4-N5-N6 | 104.7 |
| N5-N6-N7 | 111.5 |
| N6-N7-N8 | 106.4 |
| N7-N8-C4 | 107.5 |
| C2-N9-N10 | 123.4 |
| C2-N9-N13 | 122.7 |
| N10-N9-N13 | 113.9 |

**C#CCCNC(=O)[C@H](N)[N+](=O)[O-]**

| bond | length (Å) |
| --- | --- |
| C1#C2 | 1.205 |
| C2-C3 | 1.462 |
| C3-C4 | 1.526 |
| C4-N5 | 1.448 |
| N5-C6 | 1.345 |
| C6=O7 | 1.216 |
| C6-C8 | 1.539 |
| C8-N9 | 1.396 |
| C8-N10 | 1.559 |
| N10=O11 | 1.223 |
| N10-O12 | 1.213 |
| C1-H13 | 1.062 |
| C3-H14 | 1.090 |
| C3-H15 | 1.090 |
| C4-H16 | 1.086 |
| C4-H17 | 1.091 |
| N5-H18 | 1.008 |
| C8-H19 | 1.088 |
| N9-H20 | 1.007 |
| N9-H21 | 1.011 |

| angle | value (degrees) |
| --- | --- |
| C1-C2-C3 | 176.8 |
| C2-C3-C4 | 111.5 |
| C3-C4-N5 | 110.6 |
| C4-N5-C6 | 121.9 |
| N5-C6-O7 | 125.4 |
| N5-C6-C8 | 114.8 |
| O7-C6-C8 | 119.8 |
| C6-C8-N9 | 109.6 |
| C6-C8-N10 | 105.5 |
| N9-C8-N10 | 114.5 |
| C8-N10-O11 | 115.6 |
| C8-N10-O12 | 118.4 |
| O11-N10-O12 | 126.0 |

**NCN(C=O)CCl**

| bond | length (Å) |
| --- | --- |
| N1-C2 | 1.435 |
| C2-N3 | 1.472 |
| N3-C4 | 1.367 |
| C4=O5 | 1.211 |
| N3-C6 | 1.409 |
| C6-Cl7 | 1.822 |
| N1-H8 | 1.011 |
| N1-H9 | 1.010 |
| C2-H10 | 1.088 |
| C2-H11 | 1.086 |
| C4-H12 | 1.100 |
| C6-H13 | 1.084 |
| C6-H14 | 1.084 |

| angle | value (degrees) |
| --- | --- |
| N1-C2-N3 | 116.2 |
| C2-N3-C4 | 118.1 |
| C2-N3-C6 | 120.1 |
| C4-N3-C6 | 120.0 |
| N3-C4-O5 | 123.8 |
| N3-C6-Cl7 | 113.3 |

**N#CCc1nn[nH]c1Oc1snnc1C(N)=O**

| bond | length (Å) |
| --- | --- |
| N1#C2 | 1.156 |
| C2-C3 | 1.462 |
| C3-C4 | 1.494 |
| C4:N5 | 1.360 |
| N5:N6 | 1.306 |
| N6:N7 | 1.334 |
| N7:C8 | 1.345 |
| C8-O9 | 1.365 |
| O9-C10 | 1.361 |
| C10:S11 | 1.705 |
| S11:N12 | 1.671 |
| N12:N13 | 1.288 |
| N13:C14 | 1.364 |
| C14-C15 | 1.488 |
| C15-N16 | 1.341 |
| C15=O17 | 1.225 |
| C8:C4 | 1.370 |
| C14:C10 | 1.377 |
| C3-H18 | 1.089 |
| C3-H19 | 1.090 |
| N7-H20 | 1.019 |
| N16-H21 | 1.005 |
| N16-H22 | 1.003 |

| angle | value (degrees) |
| --- | --- |
| N1-C2-C3 | 178.8 |
| C2-C3-C4 | 112.4 |
| C3-C4-N5 | 120.7 |
| C3-C4-C8 | 132.0 |
| N5-C4-C8 | 107.3 |
| C4-N5-N6 | 109.4 |
| N5-N6-N7 | 107.5 |
| N6-N7-C8 | 110.5 |
| N7-C8-O9 | 122.9 |
| N7-C8-C4 | 105.3 |
| O9-C8-C4 | 131.6 |
| C8-O9-C10 | 117.2 |
| O9-C10-S11 | 122.4 |
| O9-C10-C14 | 129.3 |

**C#CC[N@]1C[C@@H]1c1ccc(Cl)cc1**

| bond | length (Å) |
| --- | --- |
| C1#C2 | 1.205 |
| C2-C3 | 1.463 |
| C3-N4 | 1.461 |
| N4-C5 | 1.461 |
| C5-C6 | 1.482 |
| C6-C7 | 1.490 |
| C7:C8 | 1.393 |
| C8:C9 | 1.391 |
| C9:C10 | 1.386 |
| C10-Cl11 | 1.731 |
| C10:C12 | 1.389 |
| C12:C13 | 1.387 |
| C6-N4 | 1.478 |
| C13:C7 | 1.397 |
| C1-H14 | 1.061 |
| C3-H15 | 1.090 |
| C3-H16 | 1.097 |
| C5-H17 | 1.080 |
| C5-H18 | 1.084 |
| C6-H19 | 1.083 |
| C8-H20 | 1.081 |
| C9-H21 | 1.080 |
| C12-H22 | 1.080 |
| C13-H23 | 1.081 |

| angle | value (degrees) |
| --- | --- |
| C1-C2-C3 | 179.4 |
| C2-C3-N4 | 111.0 |
| C3-N4-C5 | 114.0 |
| C3-N4-C6 | 116.4 |
| C5-N4-C6 | 60.6 |
| N4-C5-C6 | 60.3 |
| C5-C6-C7 | 121.7 |
| C5-C6-N4 | 59.1 |
| C7-C6-N4 | 121.7 |
| C6-C7-C8 | 122.4 |
| C6-C7-C13 | 119.0 |
| C8-C7-C13 | 118.6 |
| C7-C8-C9 | 121.1 |
| C8-C9-C10 | 119.1 |